# Computed reaction enthalpies from bond strengths (isolated molecules, 298.15 K, bond dissociation enthalpies in kJ/mol, machine-learned potential, ±2 kJ/mol)

CCC(O)C(=O)Cc1ccc(OC)cc1 + ClCl -> COc1ccc(CC(=O)C(O)CCl)cc1 + CCl: ΔH -84 kJ/mol
  broken: C-C in CCC(O)C(=O)Cc1ccc(OC)cc1 379, Cl-Cl in ClCl 242
  formed: C-Cl in COc1ccc(CC(=O)C(O)CCl)cc1 355, C-Cl in CCl 350

CN(C)C(O)C(=O)OCC#N + O -> CN(C)C(O)O + N#CCOC=O: ΔH 29 kJ/mol
  broken: C-C in CN(C)C(O)C(=O)OCC#N 370, O-H in O 496
  formed: C-O in CN(C)C(O)O 416, C-H in N#CCOC=O 421

C=CC=NS(C)=O + ClCl -> Cl + C=CC=NS(=O)CCl: ΔH -100 kJ/mol
  broken: H-C in C=CC=NS(C)=O 432, Cl-Cl in ClCl 242
  formed: H-Cl in Cl 431, C-Cl in C=CC=NS(=O)CCl 343